Distorted molecules, calculated forces (eV/Å, ±0.009) and positions (Å). Atoms in the order of the SMILES, hydrogens last

## C/C(=C/[S@](C)=O)CCl

Energy above the relaxed shape: 0.207 eV

atom Fx Fy Fz x y z
C1 1.869 -0.129 -0.361 -0.356 0.190 -2.296
C2 -0.091 -0.105 0.287 0.261 -0.046 -0.939
C3 -0.256 0.373 -1.213 0.130 0.823 0.084
S4 1.367 -0.013 -0.750 0.757 0.650 1.723
C5 -1.179 -1.399 1.584 -0.789 0.292 2.430
O6 -0.282 -0.170 0.164 1.189 2.012 2.121
C7 -0.431 0.229 1.764 0.967 -1.361 -0.773
Cl8 -0.016 0.023 -0.069 -0.253 -2.672 -0.517
H9 -0.721 -0.071 0.667 0.464 0.185 -3.070
H10 -0.330 -0.204 0.015 -1.038 -0.600 -2.561
H11 -0.546 0.581 -0.011 -0.814 1.150 -2.349
H12 0.156 -0.535 0.280 -0.343 1.805 -0.098
H13 -0.165 0.121 -1.056 -0.630 0.190 3.540
H14 -0.311 0.338 -0.068 -1.476 1.099 2.242
H15 0.641 1.046 0.293 -1.210 -0.681 2.038
H16 0.561 -0.134 -0.657 1.508 -1.651 -1.638
H17 -0.263 0.050 -0.872 1.584 -1.380 0.151

Bond to hydrogen, length, relaxed length, force on H away from its neighbour:
C1–H9 1.128 1.091 -0.982
C1–H10 1.077 1.090 0.355
C1–H11 1.065 1.087 0.759
C3–H12 1.105 1.086 -0.588
C5–H13 1.126 1.088 -1.075
C5–H14 1.076 1.088 0.464
C5–H15 1.130 1.089 -1.241
C7–H16 1.061 1.086 0.859
C7–H17 1.111 1.084 -0.872

## CCC(=O)CC(=O)c1ccc(C#N)cc1

Energy above the relaxed shape: 0.510 eV

atom Fx Fy Fz x y z
C1 -0.152 -1.960 -1.502 -3.364 0.034 2.409
C2 0.953 0.474 2.496 -2.050 -0.750 2.352
C3 -0.405 3.958 -1.071 -0.846 0.082 2.013
O4 0.280 -3.490 0.599 -0.925 1.338 1.849
C5 0.402 0.200 0.647 0.477 -0.623 1.776
C6 0.193 1.929 -0.982 0.525 -1.261 0.412
O7 -0.306 -1.324 -0.085 0.135 -2.376 0.234
C8 -0.151 -0.877 1.000 0.988 -0.407 -0.774
C9 -0.400 0.619 1.484 1.150 0.969 -0.679
C10 0.337 -2.721 -1.854 1.551 1.719 -1.751
C11 -0.325 0.459 1.195 1.844 1.029 -2.966
C12 -0.085 -0.546 0.214 2.285 1.783 -4.094
N13 0.193 0.451 -0.517 2.664 2.330 -5.035
C14 0.164 -0.745 -1.994 1.696 -0.357 -3.040
C15 -0.003 0.236 0.058 1.247 -1.083 -1.955
H16 -0.066 0.030 0.652 -3.585 0.384 1.383
H17 -0.010 0.913 0.674 -3.281 0.850 3.069
H18 0.521 0.688 -0.173 -4.172 -0.667 2.724
H19 -0.582 0.314 -1.567 -1.770 -1.149 3.409
H20 -0.342 -0.745 -0.395 -2.015 -1.589 1.692
H21 -0.517 -0.211 -0.129 1.320 0.069 1.941
H22 0.098 -0.218 0.240 0.547 -1.446 2.474
H23 0.104 -0.339 -0.530 0.915 1.483 0.266
H24 0.147 2.152 0.315 1.674 2.739 -1.746
H25 -0.124 0.753 1.331 1.882 -0.880 -4.026
H26 0.079 -0.001 -0.110 1.078 -2.149 -1.989

Bond to hydrogen, length, relaxed length, force on H away from its neighbour:
C1–H16 1.106 1.089 -0.582
C1–H17 1.053 1.087 1.129
C1–H18 1.115 1.088 -0.859
C2–H19 1.164 1.095 -1.671
C2–H20 1.068 1.094 0.818
C5–H21 1.103 1.088 -0.547
C5–H22 1.081 1.088 0.327
C9–H23 1.101 1.081 -0.635
C10–H24 1.027 1.080 2.156
C14–H25 1.132 1.080 -1.528
C15–H26 1.080 1.080 -0.008

## N#CC[C@](N)(O)C1CCC1

Energy above the relaxed shape: 3.524 eV

atom Fx Fy Fz x y z
N1 -1.859 -0.265 0.837 4.007 0.960 -0.808
C2 2.727 0.692 -0.710 3.021 0.789 -0.190
C3 1.606 -1.883 -0.945 1.860 0.459 0.618
C4 -3.230 2.623 0.669 0.858 -0.171 -0.409
N5 15.404 3.341 6.890 1.057 -1.314 -1.120
O6 -0.979 0.380 1.664 0.424 0.861 -1.345
C7 -7.246 1.930 -0.196 -0.330 -0.416 0.400
C8 2.621 1.145 2.231 -1.837 -0.821 -0.414
C9 -0.163 -1.507 1.246 -2.583 0.033 0.606
C10 4.566 -2.067 0.496 -1.423 0.791 1.056
H11 -0.784 0.486 -0.826 2.249 -0.258 1.400
H12 -0.521 0.081 -0.228 1.484 1.339 1.117
H13 -2.108 -0.633 0.585 2.022 -1.253 -1.588
H14 -9.978 -4.805 -7.767 0.467 -1.646 -1.612
H15 1.508 0.355 -1.127 1.127 1.078 -1.912
H16 0.873 -1.815 1.543 -0.266 -1.077 1.182
H17 -0.227 0.817 -1.621 -1.713 -0.443 -1.376
H18 -0.269 -1.465 -0.113 -2.086 -1.837 -0.408
H19 -0.778 0.162 -0.538 -3.438 0.623 0.378
H20 -0.597 0.019 -0.355 -2.801 -0.633 1.453
H21 0.291 3.059 -2.543 -1.167 1.620 0.554
H22 -0.858 -0.653 0.809 -1.108 1.083 2.050

Bond to hydrogen, length, relaxed length, force on H away from its neighbour:
C3–H11 1.130 1.088 -1.150
C3–H12 1.079 1.089 0.142
N5–H13 1.074 1.013 -2.184
N5–H14 0.837 1.012 13.507
O6–H15 0.929 0.961 1.912
C7–H16 1.026 1.090 2.400
C8–H17 1.041 1.089 1.768
C8–H18 1.046 1.087 1.486
C9–H19 1.064 1.087 0.831
C9–H20 1.099 1.088 -0.167
C10–H21 1.002 1.088 3.878
C10–H22 1.083 1.087 0.317

## C=C=CC

Energy above the relaxed shape: 3.698 eV

atom Fx Fy Fz x y z
C1 -11.998 4.770 -6.990 -0.964 -1.583 1.069
C2 2.316 5.150 -0.083 -0.675 -0.479 0.629
C3 2.967 -1.801 -5.055 -0.148 0.671 0.387
C4 2.206 -1.076 0.863 0.836 0.858 -0.923
H5 7.548 -11.996 6.033 -0.589 -2.303 1.347
H6 1.763 1.151 1.983 -1.934 -2.034 0.396
H7 -0.801 2.643 2.055 -0.177 1.565 0.841
H8 -1.856 -1.154 0.009 1.901 1.246 -0.587
H9 -1.533 2.613 2.139 1.133 -0.088 -1.679
H10 -0.611 -0.300 -0.955 0.530 1.787 -1.385

Bond to hydrogen, length, relaxed length, force on H away from its neighbour:
C1–H5 0.858 1.081 15.319
C1–H6 1.264 1.082 -2.820
C3–H7 1.003 1.084 3.309
C4–H8 1.182 1.090 -2.048
C4–H9 1.247 1.088 -3.645
C4–H10 1.082 1.091 0.323